## Conformers, computed (gas phase, atoms numbered as in the SMILES, hydrogens last, ±0.004 eV)

### CC(C)(CS(C)(=O)=O)C(N)=O

| conformer | shape | relative energy (eV) |
| --- | --- | --- |
| 1 | C1-C2-C4-S5 170°; C2-C4-S5-C6 -108°; C1-C2-C9-N10 102°; C2-C9-N10-H23 173° | 0.000 |
| 2 | C1-C2-C4-S5 147°; C2-C4-S5-C6 172°; C1-C2-C9-N10 164°; C2-C9-N10-H23 9°; hydrogen bond N10-H···O8 1.91 Å | 0.081 |
| 3 | C1-C2-C4-S5 -169°; C2-C4-S5-C6 -161°; C1-C2-C9-N10 -155°; C2-C9-N10-H23 -21°; hydrogen bond N10-H···O8 2.29 Å | 0.133 |

### CC(C)(CS(C)(=O)=O)C1CC1

| conformer | shape | relative energy (eV) |
| --- | --- | --- |
| 1 | C1-C2-C4-S5 175°; C2-C4-S5-C6 -83°; C1-C2-C9-C10 150° | 0.000 |
| 2 | C1-C2-C4-S5 63°; C2-C4-S5-C6 -178°; C1-C2-C9-C10 -85° | 0.013 |
| 3 | C1-C2-C4-S5 -71°; C2-C4-S5-C6 -86°; C1-C2-C9-C10 31° | 0.024 |
| 4 | C1-C2-C4-S5 -70°; C2-C4-S5-C6 -87°; C1-C2-C9-C10 158° | 0.028 |
| 5 | C1-C2-C4-S5 171°; C2-C4-S5-C6 -87°; C1-C2-C9-C10 46° | 0.032 |

### CC(C)(Cc1ccccc1)C(N)=O

| conformer | shape | relative energy (eV) |
| --- | --- | --- |
| 1 | C1-C2-C4-C5 -178°; C2-C4-C5-C6 -94°; C1-C2-C11-N12 -120°; C2-C11-N12-H27 -173° | 0.000 |
| 2 | C1-C2-C4-C5 61°; C2-C4-C5-C6 89°; C1-C2-C11-N12 3°; C2-C11-N12-H27 -178° | 0.069 |
| 3 | C1-C2-C4-C5 -56°; C2-C4-C5-C6 99°; C1-C2-C11-N12 -178°; C2-C11-N12-H27 17° | 0.102 |
| 4 | C1-C2-C4-C5 61°; C2-C4-C5-C6 90°; C1-C2-C11-N12 -60°; C2-C11-N12-H27 180° | 0.107 |

### CC(C)(Cc1ccccc1)C[N+](=O)[O-]

| conformer | shape | relative energy (eV) |
| --- | --- | --- |
| 1 | C1-C2-C4-C5 -57°; C2-C4-C5-C6 89°; C1-C2-C11-N12 -167°; C2-C11-N12-O13 -79° | 0.000 |
| 2 | C1-C2-C4-C5 -64°; C2-C4-C5-C6 -94°; C1-C2-C11-N12 -67°; C2-C11-N12-O13 -94° | 0.046 |
| 3 | C1-C2-C4-C5 63°; C2-C4-C5-C6 93°; C1-C2-C11-N12 62°; C2-C11-N12-O13 91° | 0.054 |
| 4 | C1-C2-C4-C5 -61°; C2-C4-C5-C6 90°; C1-C2-C11-N12 61°; C2-C11-N12-O13 89° | 0.056 |

### CC(C)(Cc1ccccc1)S(C)(=O)=O

| conformer | shape | relative energy (eV) |
| --- | --- | --- |
| 1 | C1-C2-C4-C5 -59°; C2-C4-C5-C6 81°; C1-C2-S11-C12 46° | 0.000 |
| 2 | C1-C2-C4-C5 63°; C2-C4-C5-C6 90°; C1-C2-S11-C12 -61° | 0.008 |
| 3 | C1-C2-C4-C5 -62°; C2-C4-C5-C6 91°; C1-C2-S11-C12 177° | 0.016 |
| 4 | C1-C2-C4-C5 -175°; C2-C4-C5-C6 89°; C1-C2-S11-C12 47° | 0.091 |
| 5 | C1-C2-C4-C5 25°; C2-C4-C5-C6 88°; C1-C2-S11-C12 57° | 0.118 |

### CC(C)(Cl)CBr

| conformer | shape | relative energy (eV) |
| --- | --- | --- |
| 1 | C1-C2-C5-Br6 -64° | 0.000 |
| 2 | C1-C2-C5-Br6 56° | 0.070 |